Conformers (computed, isolated molecules, atoms numbered as in the SMILES, hydrogens last, machine-learned potential, ±0.004 eV):

CN(C)[C@@H](N)C(=O)NC[N+](=O)[O-]

conformer: shape | relative energy (eV)
1: C1-N2-C4-N5 -52°; N2-C4-N5-H20 -102°; N2-C4-C6-O7 -150°; C4-C6-N8-C9 166°; C6-N8-C9-N10 -83°; hydrogen bond N5-H···O7 2.17 Å | 0.000
2: C1-N2-C4-N5 69°; N2-C4-N5-H20 84°; N2-C4-C6-O7 -132°; C4-C6-N8-C9 -175°; C6-N8-C9-N10 78° | 0.062
3: C1-N2-C4-N5 -70°; N2-C4-N5-H20 -42°; N2-C4-C6-O7 72°; C4-C6-N8-C9 175°; C6-N8-C9-N10 -85° | 0.072
4: C1-N2-C4-N5 168°; N2-C4-N5-H20 -81°; N2-C4-C6-O7 156°; C4-C6-N8-C9 177°; C6-N8-C9-N10 -86° | 0.124
5: C1-N2-C4-N5 69°; N2-C4-N5-H20 -140°; N2-C4-C6-O7 -119°; C4-C6-N8-C9 -10°; C6-N8-C9-N10 -83° | 0.131

CN(C)[C@@H](N)C(=O)NC[Si](C)(C)C

1: C1-N2-C4-N5 71°; N2-C4-N5-H21 137°; N2-C4-C6-O7 -146°; C4-C6-N8-C9 -180°; C6-N8-C9-Si10 94°; hydrogen bond N5-H···O7 2.12 Å | 0.000
2: C1-N2-C4-N5 71°; N2-C4-N5-H21 -101°; N2-C4-C6-O7 -150°; C4-C6-N8-C9 176°; C6-N8-C9-Si10 -98°; hydrogen bond N5-H···O7 2.13 Å | 0.021
3: C1-N2-C4-N5 -53°; N2-C4-N5-H21 -106°; N2-C4-C6-O7 -145°; C4-C6-N8-C9 179°; C6-N8-C9-Si10 133°; hydrogen bond N5-H···O7 2.12 Å | 0.022
4: C1-N2-C4-N5 71°; N2-C4-N5-H21 138°; N2-C4-C6-O7 -149°; C4-C6-N8-C9 177°; C6-N8-C9-Si10 -104°; hydrogen bond N5-H···O7 2.13 Å | 0.023

CN(C)[C@@H](N)C(=O)NCc1ccccc1

1: C1-N2-C4-N5 -54°; N2-C4-N5-H23 132°; N2-C4-C6-O7 -142°; C4-C6-N8-C9 -172°; C6-N8-C9-C10 87°; hydrogen bond N5-H···O7 2.12 Å | 0.000
2: C1-N2-C4-N5 70°; N2-C4-N5-H23 140°; N2-C4-C6-O7 -150°; C4-C6-N8-C9 175°; C6-N8-C9-C10 -97°; hydrogen bond N5-H···O7 2.13 Å | 0.038
3: C1-N2-C4-N5 -53°; N2-C4-N5-H23 139°; N2-C4-C6-O7 -149°; C4-C6-N8-C9 175°; C6-N8-C9-C10 -92°; hydrogen bond N5-H···O7 2.13 Å | 0.039
4: C1-N2-C4-N5 163°; N2-C4-N5-H23 -162°; N2-C4-C6-O7 77°; C4-C6-N8-C9 178°; C6-N8-C9-C10 96° | 0.118
5: C1-N2-C4-N5 154°; N2-C4-N5-H23 -60°; N2-C4-C6-O7 35°; C4-C6-N8-C9 179°; C6-N8-C9-C10 -94° | 0.144

CN(C)CNC(=O)[C@@H](N)C(=O)O

1: C1-N2-C4-N5 -63°; N2-C4-N5-C6 97°; C4-N5-C6-O7 5°; N5-C6-C8-N9 2°; C6-C8-N9-H23 127°; hydrogen bond N5-H···N9 2.12 Å; hydrogen bond N9-H···O11 2.13 Å; hydrogen bond O12-H···O7 1.74 Å | 0.000
2: C1-N2-C4-N5 -63°; N2-C4-N5-C6 -99°; C4-N5-C6-O7 -1°; N5-C6-C8-N9 1°; C6-C8-N9-H23 -116°; hydrogen bond N5-H···N9 2.12 Å; hydrogen bond N9-H···O11 2.14 Å; hydrogen bond O12-H···O7 1.74 Å | 0.010
3: C1-N2-C4-N5 71°; N2-C4-N5-C6 -110°; C4-N5-C6-O7 -1°; N5-C6-C8-N9 1°; C6-C8-N9-H23 127°; hydrogen bond N5-H···N9 2.13 Å; hydrogen bond N9-H···O11 2.14 Å; hydrogen bond O12-H···O7 1.74 Å | 0.048
4: C1-N2-C4-N5 -168°; N2-C4-N5-C6 -108°; C4-N5-C6-O7 -6°; N5-C6-C8-N9 -173°; C6-C8-N9-H23 -125°; hydrogen bond N5-H···O11 2.07 Å; hydrogen bond N9-H···O7 2.05 Å; hydrogen bond O12-H···N9 1.86 Å | 0.070
5: C1-N2-C4-N5 -70°; N2-C4-N5-C6 110°; C4-N5-C6-O7 -1°; N5-C6-C8-N9 -170°; C6-C8-N9-H23 -8°; hydrogen bond N5-H···O11 2.08 Å; hydrogen bond N9-H···O7 2.05 Å; hydrogen bond O12-H···N9 1.86 Å | 0.077